## Computed tautomeric equilibria (isolated molecules, 298.15 K, ±0.018 eV)

tautomer A	tautomer B	ΔH (A to B) (eV)	ΔG (A to B) (eV)	B at equilibrium (%)
CC(O)=C1C=COC=C1	CC(=O)C1C=COC=C1	-0.086	-0.100	98
C=C(O)C1C=COC=C1	CC(=O)C1C=COC=C1	-0.471	-0.492	>99